Conformers of CC(=O)O[C@H]1CCC[C@H]1[N+](=O)[O-] (computed, gas phase, atoms numbered as in the SMILES, hydrogens last, machine-learned potential, ±0.4 kJ/mol)

conformer	shape	energy above the lowest (kJ/mol)
1	C1-C2-O4-C5 174°; C2-O4-C5-C6 170°; C8-C9-N10-O11 26°	0.00
2	C1-C2-O4-C5 178°; C2-O4-C5-C6 85°; C8-C9-N10-O11 -8°	7.02
3	C1-C2-O4-C5 -179°; C2-O4-C5-C6 80°; C8-C9-N10-O11 41°	7.05
4	C1-C2-O4-C5 175°; C2-O4-C5-C6 158°; C8-C9-N10-O11 -140°	9.15